Bond lengths and angles, computed (isolated molecules, atoms numbered as in the SMILES, hydrogens last):

**C=C(Cl)CO/C=C/S**

bond: length (Å)
C1=C2: 1.325
C2-Cl3: 1.735
C2-C4: 1.502
C4-O5: 1.412
O5-C6: 1.356
C6=C7: 1.337
C7-S8: 1.762

angle: value (degrees)
C1-C2-Cl3: 121.6
C1-C2-C4: 126.7
Cl3-C2-C4: 111.7
C2-C4-O5: 113.2
C4-O5-C6: 117.3
O5-C6-C7: 127.6
C6-C7-S8: 118.9

**C=C(Cl)CO/C=C/c1ccc(C#N)cc1**

bond: length (Å)
C1=C2: 1.325
C2-Cl3: 1.735
C2-C4: 1.502
C4-O5: 1.413
O5-C6: 1.354
C6=C7: 1.339
C7-C8: 1.464
C8:C9: 1.401
C9:C10: 1.384
C10:C11: 1.397
C11-C12: 1.433
C12#N13: 1.158
C11:C14: 1.395
C14:C15: 1.386
C15:C8: 1.399

angle: value (degrees)
C1-C2-Cl3: 121.7
C1-C2-C4: 126.6
Cl3-C2-C4: 111.7
C2-C4-O5: 113.1
C4-O5-C6: 117.4
O5-C6-C7: 127.7
C6-C7-C8: 123.0
C7-C8-C9: 122.8
C7-C8-C15: 119.0
C9-C8-C15: 118.2
C8-C9-C10: 121.0
C9-C10-C11: 120.0
C10-C11-C12: 120.0
C10-C11-C14: 119.8